## Enthalpies of isomers, computed (isolated molecules, 298.15 K)

### C12H8F3N (±0.03 eV)

isomer: enthalpy above the lowest of these (eV)
FC(F)(F)c1cncc(-c2ccccc2)c1: 0.000
FC(F)(F)c1cccnc1-c1ccccc1: 0.110
FC(F)(F)c1ncccc1-c1ccccc1: 0.161
C=C(/C=C/C#N)c1ccc(C(F)(F)F)cc1: 1.096

### C11H12O2 (±0.01 eV)

CO/C=C/C(=O)Cc1ccccc1: 0.000
CO/C=C\C(=O)Cc1ccccc1: 0.144

### C15H28ClNO (±0.03 eV)

COCC(C)(C)[C@@H]1CCN[C@H]2[C@@H]1CCCC[C@H]2Cl: 0.000
CC(C)[C@@H]1C[C@H](N[C@@H]2CO[C@@H](C(C)(C)C)C2)[C@@H]1Cl: 0.233

### C6H7N3O (±0.02 eV)

CC(=O)Nc1ccncn1: 0.000
N#CC[C@@H](C#N)CC(N)=O: 0.430
CC(=O)c1cnc(N)cn1: 0.486
NCc1ncc(C=O)cn1: 1.087
N#CCCN(C=O)CC#N: 1.177
NCc1cnc(C=O)cn1: 1.281
N#Cc1cc(CCO)[nH]n1: 1.382
CC(=O)N/N=C/C=C\C#N: 1.916
C#C[C@@H](N)C(=O)NCC#N: 2.498
N#CCC/C(CC#N)=N\O: 2.545
N#CC(N)(C#N)C[C@@H]1CO1: 2.726
C#CN(O)c1ncc(C)[nH]1: 4.343

### C13H26N2O3 (±0.012 eV)

CCO[C@@H]1CCC[C@@]1(CCO)O[C@@H]1CCN[C@H]1N: 0.000
CCO[C@@H]1CCC[C@@]1(CCO)O[C@H]1CCN[C@H]1N: 0.016
CCO[C@@H]1CCC[C@@]1(CCO)O[C@@H]1CCN[C@@H]1N: 0.053
CCO[C@@H]1CCC[C@]1(CCO)O[C@H]1CCN[C@@H]1N: 0.107

### C7H9BrO (±0.008 eV)

BrC1=CCC[C@@H]1[C@@H]1CO1: 0.000
BrC1=CCC[C@@H]1[C@H]1CO1: 0.032

### C18H16FNO3S (±0.015 eV)

O=[N+]([O-])c1ccc2cccc(F)c2c1/C=C/[C@@]12CCC[C@@H]1SCO2: 0.000
O=[N+]([O-])c1ccc2cccc(F)c2c1/C=C\[C@@]12CCC[C@@H]1SCO2: 0.058
O=[N+]([O-])c1ccc2cccc(F)c2c1/C=C/[C@@]12CCC[C@H]1SCO2: 0.510
O=[N+]([O-])c1ccc2cccc(F)c2c1/C=C\[C@@]12CCC[C@H]1SCO2: 0.571

### C19H30F3NO (±0.04 eV)

CCOC(C)(C)[C@@]1(C(F)(F)F)CCC[C@H](CCc2cc[nH]c2)CC1: 0.000
FC(F)(F)[C@@H]1OCC[C@@H]2[C@@H]1CCCCC[C@H]2/C=N/C1CCCCC1: 0.096